**Calculated conformers (isolated molecules, atoms numbered as in the SMILES, hydrogens last, machine-learned potential, ±0.4 kJ/mol)**

NC(=O)CCC(=O)CCO

conformer	shape	relative energy (kJ/mol)
1	H11-N1-C2-O3 169°; N1-C2-C4-C5 163°; C2-C4-C5-C6 -61°; C4-C5-C6-O7 -21°; C5-C6-C8-C9 -89°; hydrogen bond O10-H···O3 1.89 Å	0.0
2	H11-N1-C2-O3 -9°; N1-C2-C4-C5 178°; C2-C4-C5-C6 64°; C4-C5-C6-O7 40°; C5-C6-C8-C9 -179°; hydrogen bond O10-H···O7 2.17 Å	7.8
3	H11-N1-C2-O3 -3°; N1-C2-C4-C5 179°; C2-C4-C5-C6 -179°; C4-C5-C6-O7 3°; C5-C6-C8-C9 -174°; hydrogen bond O10-H···O7 2.15 Å	14.7
4	H11-N1-C2-O3 -163°; N1-C2-C4-C5 -89°; C2-C4-C5-C6 79°; C4-C5-C6-O7 1°; C5-C6-C8-C9 -112°; hydrogen bond N1-H···O7 2.14 Å	17.1
5	H11-N1-C2-O3 10°; N1-C2-C4-C5 166°; C2-C4-C5-C6 -64°; C4-C5-C6-O7 -25°; C5-C6-C8-C9 174°	19.9

NC(=O)CCC(=O)CO

conformer	shape	relative energy (kJ/mol)
1	H10-N1-C2-O3 -8°; N1-C2-C4-C5 -178°; C2-C4-C5-C6 65°; C4-C5-C6-O7 36°; C5-C6-C8-O9 -173°; hydrogen bond O9-H···O7 2.05 Å	0.0
2	H10-N1-C2-O3 5°; N1-C2-C4-C5 -177°; C2-C4-C5-C6 -64°; C4-C5-C6-O7 -53°; C5-C6-C8-O9 -25°; hydrogen bond O9-H···O3 1.96 Å	1.2
3	H10-N1-C2-O3 -1°; N1-C2-C4-C5 178°; C2-C4-C5-C6 -179°; C4-C5-C6-O7 1°; C5-C6-C8-O9 -179°; hydrogen bond O9-H···O7 2.02 Å	6.4

18
NC(=O)CCC(=O)CO conformer 1, 0.0 kJ/mol
N -2.392 1.724 -0.740
C -1.295 0.924 -0.758
O -0.276 1.224 -1.352
C -1.440 -0.391 -0.016
C -0.138 -1.166 -0.065
C 0.957 -0.441 0.678
O 0.741 0.189 1.693
C 2.357 -0.534 0.131
O 3.287 0.054 0.992
H -2.306 2.644 -1.132
H -3.150 1.540 -0.112
H -1.712 -0.184 1.020
H -2.253 -0.963 -0.464
H 0.173 -1.343 -1.093
H -0.262 -2.138 0.419
H 2.343 -0.040 -0.847
H 2.601 -1.587 -0.035
H 2.764 0.488 1.679

18
NC(=O)CCC(=O)CO conformer 2, 1.2 kJ/mol
N -1.552 1.965 -1.421
C -0.896 0.912 -0.886
O -1.472 -0.130 -0.609
C 0.588 1.113 -0.661
C 1.242 -0.154 -0.135
C 0.677 -0.497 1.232
O 0.679 0.326 2.121
C 0.129 -1.892 1.475
O -0.303 -2.556 0.315
H -2.549 1.908 -1.521
H -1.096 2.846 -1.558
H 1.049 1.435 -1.596
H 0.717 1.919 0.064
H 1.111 -0.983 -0.824
H 2.310 0.023 -0.000
H 0.934 -2.489 1.910
H -0.658 -1.797 2.227
H -0.909 -1.951 -0.131

18
NC(=O)CCC(=O)CO conformer 3, 6.4 kJ/mol
N 0.083 1.617 -3.088
C 0.510 0.676 -2.206
O 1.376 -0.131 -2.484
C -0.178 0.717 -0.857
C 0.322 -0.386 0.052
C -0.355 -0.385 1.394
O -1.219 0.409 1.703
C 0.075 -1.439 2.390
O -0.645 -1.338 3.583
H 0.509 1.653 -3.995
H -0.619 2.287 -2.846
H -0.010 1.694 -0.401
H -1.256 0.633 -0.999
H 0.173 -1.363 -0.410
H 1.400 -0.307 0.201
H 1.148 -1.320 2.573
H -0.066 -2.423 1.932
H -1.249 -0.593 3.458

NC(=O)CCC(=O)Cl

conformer	shape	relative energy (kJ/mol)
1	H9-N1-C2-O3 9°; N1-C2-C4-C5 152°; C2-C4-C5-C6 -69°; C4-C5-C6-O7 -3°	0.0
2	H9-N1-C2-O3 178°; N1-C2-C4-C5 -179°; C2-C4-C5-C6 -180°; C4-C5-C6-O7 -1°	3.5

14
NC(=O)CCC(=O)Cl conformer 1, 0.0 kJ/mol
N 0.552 -1.757 1.448
C 0.733 -0.537 0.879
O 1.168 0.416 1.492
C 0.429 -0.459 -0.607
C 0.005 0.946 -0.989
C -1.335 1.285 -0.403
O -2.032 0.571 0.237
Cl -1.840 2.951 -0.782
H 0.663 -1.817 2.445
H -0.010 -2.450 0.993
H 1.345 -0.717 -1.138
H -0.333 -1.185 -0.887
H -0.065 1.074 -2.069
H 0.720 1.679 -0.619

14
NC(=O)CCC(=O)Cl conformer 2, 3.5 kJ/mol
N -1.089 1.768 1.537
C -0.038 1.146 0.944
O 1.113 1.483 1.137
C -0.416 -0.001 0.028
C 0.817 -0.644 -0.574
C 0.458 -1.779 -1.485
O -0.627 -2.185 -1.738
Cl 1.901 -2.536 -2.215
H -2.036 1.505 1.346
H -0.907 2.556 2.130
H -1.076 0.371 -0.757
H -0.995 -0.735 0.591
H 1.408 0.075 -1.141
H 1.487 -1.025 0.196

NC(=O)CCC(=O)OC(F)(F)F

conformer	shape	relative energy (kJ/mol)
1	H13-N1-C2-O3 9°; N1-C2-C4-C5 156°; C2-C4-C5-C6 -68°; C4-C5-C6-O7 -7°; C5-C6-O8-C9 178°	0.0
2	H13-N1-C2-O3 -1°; N1-C2-C4-C5 180°; C2-C4-C5-C6 180°; C4-C5-C6-O7 0°; C5-C6-O8-C9 -180°	3.9
3	H13-N1-C2-O3 7°; N1-C2-C4-C5 180°; C2-C4-C5-C6 -58°; C4-C5-C6-O7 152°; C5-C6-O8-C9 -180°	6.3

18
NC(=O)CCC(=O)OC(F)(F)F conformer 1, 0.0 kJ/mol
N 2.543 -1.458 -1.117
C 1.389 -1.483 -0.399
O 0.460 -2.215 -0.677
C 1.365 -0.590 0.829
C -0.060 -0.226 1.191
C -0.660 0.671 0.151
O -0.101 1.170 -0.776
O -2.002 0.870 0.431
C -2.717 1.694 -0.396
F -3.951 1.723 0.075
F -2.749 1.248 -1.639
F -2.239 2.928 -0.398
H 2.550 -1.969 -1.981
H 3.180 -0.691 -1.019
H 1.820 -1.149 1.647
H 1.965 0.304 0.664
H -0.113 0.291 2.149
H -0.679 -1.118 1.263

18
NC(=O)CCC(=O)OC(F)(F)F conformer 2, 3.9 kJ/mol
N -2.357 2.784 0.370
C -1.524 2.014 -0.376
O -1.348 2.204 -1.564
C -0.838 0.899 0.387
C 0.065 0.094 -0.523
C 0.751 -1.007 0.222
O 0.653 -1.274 1.379
O 1.561 -1.714 -0.656
C 2.278 -2.769 -0.162
F 3.132 -2.395 0.777
F 1.496 -3.717 0.327
F 2.962 -3.270 -1.175
H -2.827 3.550 -0.074
H -2.474 2.636 1.353
H -0.266 1.327 1.212
H -1.594 0.258 0.841
H -0.493 -0.344 -1.351
H 0.824 0.723 -0.987

18
NC(=O)CCC(=O)OC(F)(F)F conformer 3, 6.3 kJ/mol
N -0.295 -2.475 1.340
C 0.077 -1.176 1.207
O -0.406 -0.283 1.875
C 1.161 -0.913 0.179
C 1.490 0.567 0.111
C 0.326 1.460 -0.215
O 0.189 2.596 0.103
O -0.573 0.785 -1.040
C -1.694 1.450 -1.448
F -2.443 1.842 -0.435
F -2.392 0.595 -2.181
F -1.405 2.501 -2.199
H -1.068 -2.684 1.945
H 0.015 -3.174 0.693
H 2.054 -1.474 0.458
H 0.832 -1.288 -0.790
H 2.243 0.744 -0.659
H 1.888 0.927 1.055

NC(=O)CCC(=O)S

conformer	shape	relative energy (kJ/mol)
1	H9-N1-C2-O3 -161°; N1-C2-C4-C5 -99°; C2-C4-C5-C6 75°; C4-C5-C6-O7 9°; C5-C6-S8-H15 -178°; hydrogen bond N1-H···O7 2.30 Å	0.0
2	H9-N1-C2-O3 -164°; N1-C2-C4-C5 -93°; C2-C4-C5-C6 76°; C4-C5-C6-O7 9°; C5-C6-S8-H15 -177°; hydrogen bond N1-H···O7 2.22 Å	0.0
3	H9-N1-C2-O3 11°; N1-C2-C4-C5 146°; C2-C4-C5-C6 -69°; C4-C5-C6-O7 -4°; C5-C6-S8-H15 179°	0.1
4	H9-N1-C2-O3 -178°; N1-C2-C4-C5 179°; C2-C4-C5-C6 180°; C4-C5-C6-O7 0°; C5-C6-S8-H15 -180°	4.1
5	H9-N1-C2-O3 -2°; N1-C2-C4-C5 177°; C2-C4-C5-C6 179°; C4-C5-C6-O7 -1°; C5-C6-S8-H15 1°	6.3

15
NC(=O)CCC(=O)S conformer 1, 0.0 kJ/mol
N 0.408 0.953 1.922
C 0.005 -0.315 1.643
O -0.832 -0.906 2.300
C 0.681 -0.966 0.451
C -0.199 -0.888 -0.792
C -0.226 0.495 -1.404
O 0.493 1.402 -1.064
S -1.416 0.654 -2.718
H 0.867 1.482 1.201
H -0.122 1.452 2.614
H 0.830 -2.011 0.711
H 1.648 -0.510 0.248
H -1.221 -1.198 -0.564
H 0.168 -1.566 -1.565
H -1.084 1.923 -2.982

15
NC(=O)CCC(=O)S conformer 2, 0.0 kJ/mol
N -1.683 1.129 0.687
C -1.698 -0.008 -0.056
O -2.486 -0.198 -0.963
C -0.657 -1.046 0.322
C 0.616 -0.888 -0.503
C 1.477 0.270 -0.049
O 1.288 0.904 0.960
S 2.839 0.598 -1.146
H -0.875 1.338 1.247
H -2.266 1.885 0.374
H -1.097 -2.016 0.108
H -0.415 -0.991 1.383
H 0.384 -0.766 -1.563
H 1.235 -1.784 -0.423
H 3.337 1.573 -0.378

15
NC(=O)CCC(=O)S conformer 3, 0.1 kJ/mol
N 0.312 2.364 -0.767
C -0.224 1.128 -0.951
O -1.386 0.956 -1.265
C 0.745 -0.032 -0.823
C 0.050 -1.243 -0.230
C -0.312 -1.008 1.218
O -0.014 -0.015 1.831
S -1.218 -2.360 1.947
H -0.336 3.132 -0.740
H 1.164 2.459 -0.248
H 1.093 -0.269 -1.829
H 1.612 0.247 -0.226
H -0.867 -1.455 -0.781
H 0.680 -2.132 -0.283
H -1.300 -1.772 3.145

15
NC(=O)CCC(=O)S conformer 4, 4.1 kJ/mol
N 1.857 0.867 2.034
C 0.604 0.674 1.545
O -0.393 0.959 2.179
C 0.555 0.073 0.154
C -0.873 -0.141 -0.302
C -0.934 -0.735 -1.688
O 0.029 -1.013 -2.354
S -2.608 -0.993 -2.260
H 2.673 0.661 1.491
H 1.958 1.284 2.940
H 1.103 -0.870 0.151
H 1.081 0.731 -0.539
H -1.408 -0.799 0.383
H -1.428 0.798 -0.299
H -2.216 -1.497 -3.435

NC(=O)CCC(=O)c1ccc(C(F)(F)F)cc1

conformer	shape	relative energy (kJ/mol)
1	H18-N1-C2-O3 162°; N1-C2-C4-C5 151°; C2-C4-C5-C6 -68°; C4-C5-C6-O7 -4°; C5-C6-C8-C9 180°	0.0
2	H18-N1-C2-O3 -10°; N1-C2-C4-C5 -97°; C2-C4-C5-C6 78°; C4-C5-C6-O7 4°; C5-C6-C8-C9 -176°; hydrogen bond N1-H···O7 2.23 Å	0.4
3	H18-N1-C2-O3 168°; N1-C2-C4-C5 169°; C2-C4-C5-C6 -68°; C4-C5-C6-O7 -41°; C5-C6-C8-C9 -35°	2.9
4	H18-N1-C2-O3 -6°; N1-C2-C4-C5 -166°; C2-C4-C5-C6 69°; C4-C5-C6-O7 44°; C5-C6-C8-C9 -148°	3.0
5	H18-N1-C2-O3 -179°; N1-C2-C4-C5 179°; C2-C4-C5-C6 -180°; C4-C5-C6-O7 0°; C5-C6-C8-C9 0°	3.8